# Tautomeric equilibria, calculated (isolated molecules, 298.15 K, machine-learned potential, ±0.6 kcal/mol)

tautomer A,tautomer B,ΔH (A to B) (kcal/mol),ΔG (A to B) (kcal/mol),B at equilibrium (%)
C=C(C)C1CCC(N(C)C)C1=O,CC(C)=C1CCC(N(C)C)C1=O,-4.4,-5.7,>99
C=C(C)C1CCC(N(C)C)C1=O,C=C(C)C1=C(O)C(N(C)C)CC1,1.2,1.0,15
C=C(C)C1CCC(N(C)C)C1=O,CC(C)=C1CCC(N(C)C)=C1O,0.8,-0.9,83
C=C(C)C1CCC(N(C)C)C1=O,C=C(C)C1CCC(N(C)C)=C1O,5.8,4.9,<1
C=CC1CCC(CF)C1=O,CC=C1CCC(CF)=C1O,2.6,1.5,7
C=CC1CCC(CF)C1=O,C=CC1=C(O)C(CF)CC1,4.1,4.1,<1
C=CC1CCC(CF)C1=O,C=CC1CCC(CF)=C1O,10.0,9.5,<1
C=CC1CCC(CF)C1=O,CC=C1CCC(CF)C1=O,-5.2,-5.8,>99
C=CC1CCC(CN)C1=O,CC=C1CCC(CN)=C1O,0.1,-0.6,73
C=CC1CCC(CN)C1=O,CC=C1CCC(CN)C1=O,-5.3,-5.7,>99
C=CC1CCC(CN)C1=O,C=CC1CCC(CN)=C1O,8.0,7.8,<1
C=CC1CCC(CN)C1=O,C=CC1=C(O)C(CN)CC1,1.4,1.9,4
C=CC1CCC(c2ccc(F)cc2)C1=O,CC=C1CCC(c2ccc(F)cc2)=C1O,-1.7,-2.9,>99
C=CC1CCC(c2ccc(F)cc2)C1=O,CC=C1CCC(c2ccc(F)cc2)C1=O,-5.6,-6.2,>99
C=CC1CCC(c2ccc(F)cc2)C1=O,C=CC1CCC(c2ccc(F)cc2)=C1O,4.8,4.5,<1
C=CC1CCC(c2ccc(F)cc2)C1=O,C=CC1=C(O)C(c2ccc(F)cc2)CC1,3.4,3.1,<1
C=CC1CCC(c2ccco2)C1=O,C=CC1=C(O)C(c2ccco2)CC1,3.7,3.9,<1
C=CC1CCC(c2ccco2)C1=O,C=CC1CCC(c2ccco2)=C1O,2.8,2.8,<1
C=CC1CCC(c2ccco2)C1=O,CC=C1CCC(c2ccco2)C1=O,-5.4,-5.6,>99
C=CC1CCC(c2ccco2)C1=O,CC=C1CCC(c2ccco2)=C1O,-5.2,-5.8,>99
C=CC1CCC(c2ccncc2)C1=O,CC=C1CCC(c2ccncc2)C1=O,-5.5,-6.1,>99
C=CC1CCC(c2ccncc2)C1=O,C=CC1=C(O)C(c2ccncc2)CC1,3.8,3.4,<1
C=CC1CCC(c2ccncc2)C1=O,C=CC1=C(O)C(=C2C=CNC=C2)CC1,16.9,15.9,<1
C=CC1CCC(c2ccncc2)C1=O,C=CC1CCC(=C2C=CNC=C2)C1=O,8.8,8.7,<1